# Conformers of C[C@H]1CCN[C@H]([N+](=O)[O-])[C@@]1(O)Br (calculated, gas phase, atoms numbered as in the SMILES, hydrogens last, ±0.1 kcal/mol)

conformer,shape,ΔE (kcal/mol)
1,N5-C6-N7-O8 -69°; C6-C10-O11-H23 47°; C1 on C2 axial; N7 on C6 equatorial; O11 on C10 axial; Br12 on C10 equatorial; hydrogen bond O11-H···O8 1.95 Å,0.00
2,N5-C6-N7-O8 -61°; C6-C10-O11-H23 -177°; C1 on C2 equatorial; N7 on C6 axial; O11 on C10 equatorial; Br12 on C10 axial,0.14
3,N5-C6-N7-O8 90°; C6-C10-O11-H23 43°; C1 on C2 axial; N7 on C6 equatorial; O11 on C10 axial; Br12 on C10 equatorial; hydrogen bond O11-H···O9 1.88 Å,1.89
4,N5-C6-N7-O8 -81°; C6-C10-O11-H23 41°; hydrogen bond O11-H···O8 1.83 Å,5.00
5,N5-C6-N7-O8 -80°; C6-C10-O11-H23 42°; hydrogen bond O11-H···O8 1.86 Å,5.98